Computed positions (Å), relaxed molecules. Atoms in the order of the SMILES, hydrogens last

## CS(=O)(=O)[C@H]1O[C@H]1CC#N

atom x y z
C1 -1.91 0.84 -1.78
S2 -0.44 -0.08 -1.47
O3 -0.82 -1.36 -0.97
O4 0.44 0.04 -2.59
C5 0.31 0.89 -0.17
O6 -0.33 0.90 1.09
C7 0.97 0.31 1.00
C8 1.09 -1.16 1.29
C9 1.28 -1.38 2.72
N10 1.44 -1.52 3.86
H11 -1.65 1.83 -2.13
H12 -2.50 0.87 -0.87
H13 -2.45 0.29 -2.55
H14 0.64 1.85 -0.55
H15 1.74 0.93 1.44
H16 0.21 -1.69 0.94
H17 1.96 -1.56 0.76

Bonds of each atom but hydrogen, with their lengths:
C1: S2 1.76, H11 1.08, H12 1.08, H13 1.09
S2: C1 1.76, O3 1.43, O4 1.43, C5 1.79
O3: S2 1.43
O4: S2 1.43
C5: S2 1.79, O6 1.41, C7 1.46, H14 1.08
O6: C5 1.41, C7 1.43
C7: C5 1.46, O6 1.43, C8 1.50, H15 1.08
C8: C7 1.50, C9 1.46, H16 1.09, H17 1.09
C9: C8 1.46, N10 1.16
N10: C9 1.16

## COC(=O)C[C@H](Cl)[C@H]1CO1

atom x y z
C1 2.89 -1.26 -2.05
O2 2.10 -1.20 -0.85
C3 0.96 -0.52 -0.98
O4 0.60 0.02 -1.99
C5 0.16 -0.54 0.30
C6 -0.62 0.74 0.49
Cl7 0.51 2.09 0.83
C8 -1.59 0.64 1.64
C9 -2.89 1.28 1.56
O10 -2.75 -0.14 1.35
H11 2.33 -1.75 -2.84
H12 3.16 -0.26 -2.37
H13 3.77 -1.84 -1.79
H14 0.80 -0.75 1.15
H15 -0.57 -1.36 0.22
H16 -1.15 1.00 -0.42
H17 -1.14 0.46 2.61
H18 -3.41 1.55 2.47
H19 -3.15 1.84 0.67

Bonds of each atom but hydrogen, with their lengths:
C1: O2 1.44, H11 1.09, H12 1.08, H13 1.09
O2: C1 1.44, C3 1.33
C3: O2 1.33, O4 1.20, C5 1.51
O4: C3 1.20
C5: C3 1.51, C6 1.51, H14 1.08, H15 1.10
C6: C5 1.51, Cl7 1.79, C8 1.51, H16 1.08
Cl7: C6 1.79
C8: C6 1.51, C9 1.45, O10 1.43, H17 1.08
C9: C8 1.45, O10 1.44, H18 1.08, H19 1.08
O10: C8 1.43, C9 1.44

C6 [C@H]: H16, Cl7, C8 anticlockwise seen from C5